Isomers, computed (isolated molecules, 298.15 K)

**C5H5F3OS (±0.2 kcal/mol)**

isomer: enthalpy above the lowest of these (kcal/mol)
O=C(/C=C\S)CC(F)(F)F: 0.0
O=C(/C=C/S)CC(F)(F)F: 1.8

**C7H9NS3 (±0.5 kcal/mol)**

SCSSCc1ccncc1: 0.0
c1snc2c1CCCSCS2: 5.3

**C7H14N2O2 (±0.2 kcal/mol)**

CC[C@H]1CCC[C@@H]([N+](=O)[O-])N1: 0.0
CC[C@H]1CCC[C@H]([N+](=O)[O-])N1: 1.6

**C9H8ClF3O (±0.6 kcal/mol)**

C[C@H](O)c1cc(Cl)cc(C(F)(F)F)c1: 0.0
FC(F)(F)O[C@H](CCl)c1ccccc1: 1.2
OC[C@H](Cl)c1ccc(C(F)(F)F)cc1: 1.3
FC(F)(F)OCc1cccc(CCl)c1: 2.1

**C7H12BClO2 (±0.2 kcal/mol)**

C=C[C@H](Cl)C[C@H](C=C)B(O)O: 0.0
C=C[C@H](Cl)C[C@@H](C=C)B(O)O: 1.9

**C11H15BrN2O3S (±0.3 kcal/mol)**

NS(=O)(=O)c1cccc(O[C@H]2CCCN[C@@H]2Br)c1: 0.0
NS(=O)(=O)c1cccc(O[C@H]2CCCN[C@H]2Br)c1: 2.3

**C7H14S (±0.18 kcal/mol)**

C[C@H]1CCCC[C@@H]1S: 0.0
C[C@H]1CCCC[C@H]1S: 1.8

**C4H7BrO3 (±0.4 kcal/mol)**

CC(=O)O[C@H](O)CBr: 0.0
O=C(O)[C@H](Br)CCO: 3.5
CCOC(=O)[C@H](O)Br: 7.7
O=C(O)CCOCBr: 7.9
COC(=O)[C@H](O)CBr: 9.8
CC(=O)OCOCBr: 14.2
O=C(CO)C[C@H](O)Br: 15.2
O=CCOCOCBr: 40.7